# Vibrations, calculated (gas phase, harmonic)

## O=C1OC[C@@H]1B(O)O, C3H5BO4

Vibrational wavenumbers, cm⁻¹: 61, 113, 132, 241, 358, 409, 531, 553, 621, 657, 670, 760, 806, 928, 966, 1001, 1035, 1068, 1092, 1148, 1160, 1171, 1236, 1354, 1392, 1457, 1532, 1878, 3087, 3105, 3174, 3798, 3850
Zero-point energy: 59.1 kcal/mol
Entropy at 298.15 K (vibrations below 60 cm^-1 counted as 60): 361.0 J/(mol K)
Rotational constants (GHz): 3.391, 1.744, 1.225

## ON[C@@H]1CCCC[C@@H]2CCSCCC[C@@H]2C1, C13H25NOS

Vibrational wavenumbers, cm⁻¹: 53, 57, 103, 121, 138, 152, 198, 208, 217, 239, 242, 270, 281, 310, 327, 336, 346, 386, 423, 466, 469, 484, 490, 531, 555, 605, 645, 705, 726, 744, 785, 830, 840, 852, 881, 900, 906, 944, 952, 969, 974, 990, 1018, 1038, 1042, 1054, 1068, 1083, 1096, 1115, 1124, 1132, 1157, 1169, 1173, 1191, 1206, 1236, 1241, 1250, 1270, 1277, 1287, 1296, 1300, 1311, 1327, 1333, 1347, 1355, 1366, 1375, 1377, 1383, 1384, 1392, 1393, 1406, 1410, 1422, 1428, 1463, 1469, 1481, 1490, 1492, 1492, 1494, 1499, 1505, 1515, 1519, 2987, 3008, 3012, 3016, 3018, 3022, 3026, 3032, 3033, 3035, 3039, 3049, 3051, 3059, 3062, 3064, 3070, 3072, 3075, 3080, 3083, 3092, 3117, 3470, 3837
Zero-point energy: 234.9 kcal/mol
Entropy at 298.15 K (vibrations below 60 cm^-1 counted as 60): 523.9 J/(mol K)
Rotational constants (GHz): 0.861, 0.256, 0.233